Relaxed molecules, calculated positions (Å). Atoms in the order of the SMILES, hydrogens last

CC[C@@H]1C=C[C@H](Cl)C=C1

| atom | x (Å) | y (Å) | z (Å) |
| --- | --- | --- | --- |
| C1 | -1.664 | 0.861 | -1.009 |
| C2 | -1.702 | 0.659 | 0.499 |
| C3 | -0.414 | 0.028 | 1.067 |
| C4 | 0.769 | 0.914 | 0.833 |
| C5 | 1.849 | 0.554 | 0.139 |
| C6 | 1.995 | -0.793 | -0.477 |
| Cl7 | 2.115 | -0.594 | -2.289 |
| C8 | 0.872 | -1.722 | -0.175 |
| C9 | -0.202 | -1.349 | 0.520 |
| H10 | -0.837 | 1.510 | -1.297 |
| H11 | -1.530 | -0.087 | -1.529 |
| H12 | -2.589 | 1.315 | -1.360 |
| H13 | -2.545 | 0.021 | 0.770 |
| H14 | -1.861 | 1.618 | 0.999 |
| H15 | -0.563 | -0.058 | 2.150 |
| H16 | 0.719 | 1.912 | 1.252 |
| H17 | 2.667 | 1.247 | -0.010 |
| H18 | 2.954 | -1.239 | -0.221 |
| H19 | 0.959 | -2.729 | -0.560 |
| H20 | -0.991 | -2.069 | 0.702 |

Double bonds: C4=C5, C8=C9

C6 [C@H]: H18, Cl7, C8 anticlockwise seen from C5

CC(C)(C)C(=O)C[N+](=O)[O-]

| atom | x (Å) | y (Å) | z (Å) |
| --- | --- | --- | --- |
| C1 | -0.865 | 0.363 | 1.540 |
| C2 | -0.711 | -0.297 | 0.163 |
| C3 | -2.064 | -0.350 | -0.537 |
| C4 | -0.144 | -1.709 | 0.326 |
| C5 | 0.232 | 0.581 | -0.650 |
| O6 | -0.146 | 1.382 | -1.466 |
| C7 | 1.727 | 0.421 | -0.365 |
| N8 | 2.466 | 1.523 | -1.026 |
| O9 | 2.914 | 1.306 | -2.139 |
| O10 | 2.549 | 2.574 | -0.412 |
| H11 | -1.560 | -0.224 | 2.140 |
| H12 | 0.081 | 0.412 | 2.078 |
| H13 | -1.262 | 1.372 | 1.443 |
| H14 | -2.753 | -0.953 | 0.052 |
| H15 | -1.973 | -0.795 | -1.527 |
| H16 | -2.480 | 0.647 | -0.657 |
| H17 | 0.797 | -1.716 | 0.877 |
| H18 | 0.017 | -2.186 | -0.640 |
| H19 | -0.854 | -2.317 | 0.885 |
| H20 | 1.939 | 0.476 | 0.698 |
| H21 | 2.090 | -0.512 | -0.785 |

Double bonds: C5=O6, N8=O9

CS(=O)(=O)CCF

| atom | x (Å) | y (Å) | z (Å) |
| --- | --- | --- | --- |
| C1 | -0.869 | 1.036 | -1.195 |
| S2 | 0.755 | 0.586 | -0.673 |
| O3 | 1.215 | 1.570 | 0.263 |
| O4 | 1.528 | 0.280 | -1.841 |
| C5 | 0.552 | -0.943 | 0.221 |
| C6 | -0.111 | -0.790 | 1.566 |
| F7 | -1.464 | -0.524 | 1.395 |
| H8 | -0.741 | 1.960 | -1.754 |
| H9 | -1.498 | 1.188 | -0.325 |
| H10 | -1.263 | 0.256 | -1.842 |
| H11 | 1.579 | -1.291 | 0.346 |
| H12 | 0.022 | -1.646 | -0.419 |
| H13 | 0.327 | 0.034 | 2.124 |
| H14 | -0.031 | -1.715 | 2.135 |

Double bonds: S2=O3, S2=O4

CS/C=C/[C@H]1C[C@H]1Br

| atom | x (Å) | y (Å) | z (Å) |
| --- | --- | --- | --- |
| C1 | -0.932 | -3.493 | -0.533 |
| S2 | -0.809 | -2.402 | 0.897 |
| C3 | -0.709 | -0.862 | 0.072 |
| C4 | 0.092 | 0.127 | 0.480 |
| C5 | 0.075 | 1.469 | -0.122 |
| C6 | 0.317 | 2.683 | 0.756 |
| C7 | 1.330 | 2.288 | -0.259 |
| Br8 | 3.019 | 1.595 | 0.299 |
| H9 | -0.018 | -3.467 | -1.120 |
| H10 | -1.783 | -3.215 | -1.151 |
| H11 | -1.087 | -4.499 | -0.152 |
| H12 | -1.394 | -0.717 | -0.758 |
| H13 | 0.779 | -0.045 | 1.300 |
| H14 | -0.628 | 1.595 | -0.935 |
| H15 | 0.556 | 2.476 | 1.789 |
| H16 | -0.258 | 3.580 | 0.583 |
| H17 | 1.445 | 2.888 | -1.148 |

Double bond: C3=C4

C3=C4 E: S2 and C5 on opposite sides

NC(=O)c1ccc(C(F)F)[nH]1

| atom | x (Å) | y (Å) | z (Å) |
| --- | --- | --- | --- |
| N1 | -1.005 | 3.016 | 0.431 |
| C2 | 0.026 | 2.143 | 0.547 |
| O3 | 1.122 | 2.461 | 0.982 |
| C4 | -0.242 | 0.756 | 0.130 |
| C5 | -1.347 | 0.088 | -0.361 |
| C6 | -0.958 | -1.255 | -0.571 |
| C7 | 0.367 | -1.355 | -0.202 |
| C8 | 1.263 | -2.530 | -0.229 |
| F9 | 1.809 | -2.753 | 0.999 |
| F10 | 2.314 | -2.325 | -1.072 |
| N11 | 0.784 | -0.133 | 0.219 |
| H12 | -0.823 | 3.981 | 0.634 |
| H13 | -1.854 | 2.763 | -0.034 |
| H14 | -2.323 | 0.506 | -0.541 |
| H15 | -1.568 | -2.059 | -0.948 |
| H16 | 0.742 | -3.431 | -0.545 |
| H17 | 1.695 | 0.124 | 0.564 |

Double bond: C2=O3
Aromatic bonds: C4:C5, C4:N11, C5:C6, C6:C7, C7:N11

CC(=O)N[C@H](CC=O)C(=O)O

| atom | x (Å) | y (Å) | z (Å) |
| --- | --- | --- | --- |
| C1 | -2.177 | 1.620 | -1.190 |
| C2 | -1.303 | 0.403 | -1.117 |
| O3 | -1.284 | -0.439 | -2.018 |
| N4 | -0.537 | 0.270 | -0.017 |
| C5 | 0.314 | -0.893 | 0.175 |
| C6 | 0.707 | -1.046 | 1.637 |
| C7 | 1.491 | 0.142 | 2.144 |
| O8 | 1.072 | 1.276 | 2.058 |
| C9 | 1.579 | -0.807 | -0.690 |
| O10 | 2.679 | -0.747 | -0.204 |
| O11 | 1.372 | -0.812 | -2.000 |
| H12 | -3.206 | 1.295 | -1.323 |
| H13 | -2.105 | 2.245 | -0.304 |
| H14 | -1.895 | 2.196 | -2.069 |
| H15 | -0.412 | 1.035 | 0.630 |
| H16 | -0.254 | -1.766 | -0.153 |
| H17 | 1.296 | -1.951 | 1.752 |
| H18 | -0.197 | -1.136 | 2.243 |
| H19 | 2.457 | -0.059 | 2.625 |
| H20 | 0.404 | -0.827 | -2.178 |

Double bonds: C2=O3, C7=O8, C9=O10

C5 [C@H]: H16, C6, C9 anticlockwise seen from N4

NC[C@H]1COC1=O

| atom | x (Å) | y (Å) | z (Å) |
| --- | --- | --- | --- |
| N1 | 1.235 | 0.575 | 1.002 |
| C2 | 1.170 | -0.192 | -0.238 |
| C3 | -0.275 | -0.377 | -0.659 |
| C4 | -1.284 | -0.873 | 0.379 |
| O5 | -2.029 | 0.386 | 0.271 |
| C6 | -1.121 | 0.890 | -0.612 |
| O7 | -1.084 | 1.981 | -1.081 |
| H8 | 2.162 | 0.529 | 1.400 |
| H9 | 1.043 | 1.552 | 0.819 |
| H10 | 1.713 | 0.266 | -1.070 |
| H11 | 1.614 | -1.172 | -0.059 |
| H12 | -0.345 | -0.875 | -1.624 |
| H13 | -1.913 | -1.709 | 0.088 |
| H14 | -0.886 | -0.982 | 1.382 |

Double bond: C6=O7

CP(C)/C=C\C[S@](C)=O

| atom | x (Å) | y (Å) | z (Å) |
| --- | --- | --- | --- |
| C1 | 0.739 | -0.573 | 2.228 |
| P2 | 1.349 | 0.339 | 0.758 |
| C3 | 3.157 | 0.081 | 0.971 |
| C4 | 1.059 | -0.938 | -0.509 |
| C5 | 0.118 | -0.875 | -1.460 |
| C6 | -0.862 | 0.239 | -1.598 |
| S7 | -2.437 | -0.230 | -0.810 |
| C8 | -3.244 | 1.350 | -1.087 |
| O9 | -2.175 | -0.316 | 0.647 |
| H10 | -0.345 | -0.636 | 2.164 |
| H11 | 1.013 | -0.017 | 3.125 |
| H12 | 1.163 | -1.576 | 2.289 |
| H13 | 3.504 | 0.673 | 1.817 |
| H14 | 3.401 | -0.967 | 1.151 |
| H15 | 3.685 | 0.422 | 0.081 |
| H16 | 1.699 | -1.818 | -0.489 |
| H17 | 0.012 | -1.698 | -2.157 |
| H18 | -0.524 | 1.140 | -1.084 |
| H19 | -1.093 | 0.455 | -2.643 |
| H20 | -4.220 | 1.293 | -0.613 |
| H21 | -2.646 | 2.132 | -0.623 |
| H22 | -3.356 | 1.519 | -2.157 |

Double bonds: C4=C5, S7=O9

C4=C5 Z: P2 and C6 on the same side